Table of single atoms of H and N, H18N4, computed

Start (Å):
H (-2.22, -1.61, 0.04); H (-1.20, -1.50, -0.05); H (-0.09, -1.53, 0.01); H (0.98, -1.43, 0.10); H (2.11, -1.48, 0.09); H (2.24, -0.69, 0.02); H (2.12, 0.39, -0.06); H (2.14, 1.44, 0.00); H (1.13, 1.39, 0.05); H (0.11, 1.49, 0.06); H (-0.90, 1.47, -0.03); H (-1.94, 1.51, 0.02); H (-2.37, 0.56, -0.02); H (-2.15, -0.46, -0.00); N (-2.33, -1.56, -1.15); N (-2.19, -1.49, -2.34); H (-2.17, 1.45, -1.15); H (-2.36, 1.52, -2.20); N (2.20, -1.44, -1.12); N (2.34, -1.42, -2.20); H (2.23, 1.48, -1.13); H (2.24, 1.50, -2.34)

Relaxed: 9 H2 and 2 N2
Energy released: 557 kcal/mol, ±2%

Relaxed positions (Å):
H -2.72 -3.01 0.74
H -2.25 -2.78 1.26
H 0.13 -2.08 -0.19
H 0.81 -1.81 -0.07
H 3.49 -1.12 0.46
H 3.45 -0.66 1.03
H 4.12 2.52 1.43
H 4.10 2.15 0.78
H 1.22 2.17 0.74
H 0.51 2.08 0.55
H -2.37 3.00 0.48
H -2.39 2.98 -0.26
H -3.72 0.35 0.01
H -3.78 -0.38 0.17
N -4.00 -2.55 -2.05
N -3.72 -2.34 -3.09
H -2.96 1.59 -3.08
H -2.82 0.98 -2.68
N 3.35 -2.11 -2.45
N 3.46 -1.83 -3.51
H 3.30 1.33 -2.04
H 2.71 1.13 -1.65